Geometry, calculated (gas phase, Å, at the energy minimum)

20
C7H7F3O2S
F 3.1450 -2.3854 1.1386
H 2.3892 -0.8835 -0.5576
O 0.4901 -1.1364 -1.0959
C -1.4229 1.3702 0.4295
F 1.3685 -3.3957 0.4926
C -0.8722 -0.8178 -0.7914
H -1.1616 -1.2874 0.1497
H -1.8016 3.4966 0.9287
H -1.5312 0.9126 1.4021
C -1.3633 3.0683 -1.1397
F 1.5844 -2.8281 2.5576
C -1.5649 2.7617 0.1756
C -1.1257 0.6497 -0.6952
H -1.4046 4.0362 -1.6094
H 1.2734 0.4017 0.0194
O 1.2272 -1.2582 1.1233
C 1.8196 -2.4472 1.3133
H -1.4417 -1.2726 -1.5973
S -1.0055 1.6770 -2.0692
C 1.3979 -0.6617 -0.1748
SMILES: FC(F)(F)OCOCc1cccs1

21
C6H11F2NO
H -0.9896 1.4041 -1.6495
H 3.3805 -0.2855 0.8519
F 3.4033 1.1571 2.2246
H -1.1274 1.6424 1.0748
H -2.3693 0.5506 0.4287
H -1.3364 0.0173 1.7535
C -1.3629 0.5997 0.8347
H 1.5619 -0.3170 -0.5376
F 3.0238 -0.9303 2.7010
C 0.8900 -0.0099 0.2557
C 1.3865 0.2251 1.4806
H -1.1346 -2.0369 -1.0520
C 2.8238 0.0194 1.7377
H -2.7557 -0.3547 -1.5407
H 0.7844 0.5472 2.3171
C -0.7135 0.3506 -1.5249
H 0.1931 0.1708 -2.1007
N -0.4292 0.0509 -0.1270
O -1.4507 -1.9094 -1.9519
C -1.8113 -0.5492 -2.0593
H -1.9667 -0.3424 -3.1167
SMILES: CN(/C=C/C(F)F)CCO

20
C4H7BN4O4
H 0.5075 2.2998 -0.1628
H -1.5694 0.5293 -2.2108
N -0.4026 -3.0900 0.5618
N -0.0680 -1.9205 0.9790
C -0.1756 -0.9800 -0.0380
O -0.9332 -1.4343 -2.4197
C -0.6206 -1.6822 -1.1507
N 1.2605 1.8052 3.4015
O 0.5827 0.6874 1.6172
O 1.0409 2.9080 1.4336
C -0.9097 -0.0670 -2.8358
B 0.2127 0.4813 0.2807
C 0.9697 1.8853 2.0915
H -1.0468 -3.7473 -1.2820
H 0.0979 0.3323 -2.7769
O 0.2160 1.4864 -0.6143
H -1.2607 -0.0736 -3.8612
N -0.7449 -2.9568 -0.7410
H 1.2311 0.9175 3.8634
H 1.6124 2.6191 3.8646
SMILES: COc1[nH]nnc1B(O)OC(N)=O

37
C14H21NO
C -1.9791 -0.8678 -0.0929
C -0.0812 0.0956 2.9600
H -0.3933 1.7270 -1.0361
H 2.6850 -0.1937 -3.3072
C 0.8858 1.7951 -3.3571
O -0.9352 0.0396 -2.0737
H -1.6613 -1.8946 -0.3293
H 0.7085 -0.9838 -0.1896
H 1.7581 1.9638 -3.9896
H 0.1186 1.3003 -3.9487
C 0.2546 -0.0047 0.0181
H 0.6634 0.2806 4.9513
H -0.5111 -1.7441 5.7784
C 1.2752 0.9483 -2.1455
H 2.7232 1.1036 -0.5171
C 1.8513 -0.3819 -2.6294
C -2.1594 -0.0944 -1.3811
H 0.4111 0.9971 2.6238
H 1.9212 2.6282 -0.9231
H 1.0975 -0.9583 -3.1624
C 2.3290 1.7038 -1.3369
C -0.8758 -0.6338 2.0638
H -2.8401 -0.6179 -2.0494
C -1.5377 -1.7686 2.5395
H -1.9310 -3.0395 4.2148
H 0.9385 0.5629 0.6415
C 0.0508 -0.3042 4.2794
C -1.4079 -2.1579 3.8713
N -1.0098 -0.1762 0.7358
C 0.0205 0.7385 -1.2874
H -2.9320 -0.9133 0.4344
H -2.5687 0.8967 -1.1544
C -0.6130 -1.4362 4.7480
H 3.1666 1.9684 -1.9830
H 0.5033 2.7681 -3.0431
H 2.2275 -0.9853 -1.8035
H -2.1531 -2.3613 1.8803
SMILES: CC(C)(C)[C@@H]1CN(c2ccccc2)CCO1

26
C11H12O2S
C 0.7009 0.6449 0.0230
H -3.6765 -1.7421 0.5991
H 0.9588 -0.3410 -3.2136
S 1.3294 3.0526 1.2701
O -1.6179 -0.8477 1.7817
H 0.5543 -1.8806 1.0488
H 0.5991 2.7869 3.4703
H -0.2596 -3.2221 0.1940
O -0.2476 -2.1638 -2.0349
C 0.5975 2.1144 2.6161
C 1.2091 1.9377 -0.0818
C 1.5701 1.5840 -2.4480
C 1.6512 2.3983 -1.3264
C -1.5640 -1.6657 0.8901
C 0.6142 -0.1672 -1.1110
C 1.0439 0.3027 -2.3507
H 1.1905 1.2350 2.8562
H -2.7073 -2.2250 -0.8285
H -0.4257 1.8241 2.3896
C -2.7882 -2.2632 0.2577
H 1.9143 1.9572 -3.4021
H 0.3408 0.2790 0.9720
C -0.2259 -2.1440 0.3399
C 0.0361 -1.5371 -1.0340
H -2.8503 -3.3168 0.5336
H 2.0525 3.3995 -1.4112
SMILES: CSc1cccc(C(=O)CC(C)=O)c1

38
C14H20O3Si
C 0.6795 -3.4204 -0.1607
H 2.0964 4.4269 0.7020
C -2.3023 0.1822 -0.7105
C -0.5268 -2.7715 0.1119
C 0.5755 -2.5861 -2.4205
C -0.6175 -1.9514 -2.1325
C 0.7454 1.9529 2.4912
H -0.2516 5.1422 2.6397
H 3.3716 -4.0326 0.0144
C -1.1911 -2.0364 -0.8583
C 1.2316 -3.3261 -1.4328
Si 0.0526 3.1352 1.2276
H -0.9512 -2.8519 1.1047
H 1.2927 1.1373 2.0172
H -1.3735 5.1406 1.2754
C -1.1458 2.1866 0.1116
H -0.0438 1.5211 3.1076
H -0.8840 0.2644 0.9498
H 1.0217 -2.5244 -3.4026
H -2.3211 2.3555 -1.3438
C 3.0857 -4.6613 -0.8307
H 3.9774 -5.0432 -1.3156
H -3.2724 -1.6181 -1.2469
H 1.9509 3.0204 -0.3562
C 1.3926 3.8206 0.1301
O -2.9029 0.7932 -1.6027
H 1.1636 -3.9873 0.6192
C -1.3931 0.8497 0.1984
O -1.7376 2.9532 -0.8161
H -1.6928 4.1235 2.6806
H -2.7983 -1.5316 0.4582
C -0.9058 4.5131 2.0344
H 0.9574 4.4487 -0.6475
H -1.1156 -1.3755 -2.9024
C -2.4814 -1.3140 -0.5632
H 1.4367 2.4749 3.1548
O 2.3967 -3.9142 -1.8132
H 2.4807 -5.4959 -0.4725
SMILES: COc1ccc(CC(=O)/C=C(\O)[Si](C)(C)C)cc1